## Bond lengths and angles, computed (gas phase, atoms numbered as in the SMILES, hydrogens last)

### CC(C)(C)c1ccc2c(n1)c([Si](C)(C)[C@@H](F)Cl)nn2CCO

bond,length (Å)
C1-C2,1.526
C2-C3,1.531
C2-C4,1.532
C2-C5,1.524
C5:C6,1.420
C6:C7,1.380
C7:C8,1.396
C8:C9,1.404
C9:N10,1.343
C9:C11,1.427
C11-Si12,1.861
Si12-C13,1.852
Si12-C14,1.857
Si12-C15,1.905
C15-F16,1.379
C15-Cl17,1.788
C11:N18,1.332
N18:N19,1.356
N19-C20,1.451
C20-C21,1.519
C21-O22,1.408
N10:C5,1.328
N19:C8,1.358
C1-H23,1.091
C1-H24,1.091
C1-H25,1.090
C3-H26,1.091
C3-H27,1.088
C3-H28,1.091
C4-H29,1.091
C4-H30,1.091
C4-H31,1.088
C6-H32,1.078
C7-H33,1.081
C13-H34,1.090
C13-H35,1.090
C13-H36,1.090
C14-H37,1.090
C14-H38,1.091
C14-H39,1.091
C15-H40,1.089
C20-H41,1.092
C20-H42,1.090
C21-H43,1.095
C21-H44,1.089
O22-H45,0.966

angle,value (degrees)
C1-C2-C3,109.0
C1-C2-C4,108.9
C1-C2-C5,112.6
C3-C2-C4,109.2
C3-C2-C5,108.7
C4-C2-C5,108.4
C2-C5-C6,122.3
C2-C5-N10,115.5
C6-C5-N10,122.2
C5-C6-C7,121.7
C6-C7-C8,115.6
C7-C8-C9,119.5
C7-C8-N19,134.1
C9-C8-N19,106.5

### CC(C)(C)c1ccc2cnccc2n1

bond,length (Å)
C1-C2,1.524
C2-C3,1.533
C2-C4,1.533
C2-C5,1.521
C5:C6,1.428
C6:C7,1.364
C7:C8,1.413
C8:C9,1.415
C9:N10,1.313
N10:C11,1.360
C11:C12,1.371
C12:C13,1.411
C13:N14,1.365
N14:C5,1.314
C13:C8,1.408
C1-H15,1.088
C1-H16,1.088
C1-H17,1.091
C3-H18,1.090
C3-H19,1.090
C3-H20,1.090
C4-H21,1.090
C4-H22,1.090
C4-H23,1.090
C6-H24,1.080
C7-H25,1.082
C9-H26,1.085
C11-H27,1.081
C12-H28,1.080

angle,value (degrees)
C1-C2-C3,109.0
C1-C2-C4,109.0
C1-C2-C5,111.2
C3-C2-C4,109.5
C3-C2-C5,109.1
C4-C2-C5,109.1
C2-C5-C6,119.1
C2-C5-N14,118.4
C6-C5-N14,122.5
C5-C6-C7,119.8
C6-C7-C8,118.7
C7-C8-C9,123.8
C7-C8-C13,117.9
C9-C8-C13,118.3

### CC(C)(C)c1ccc2ncccc2c1

bond,length (Å)
C1-C2,1.526
C2-C3,1.533
C2-C4,1.533
C2-C5,1.523
C5:C6,1.424
C6:C7,1.368
C7:C8,1.416
C8:N9,1.363
N9:C10,1.314
C10:C11,1.413
C11:C12,1.369
C12:C13,1.413
C13:C14,1.418
C14:C5,1.373
C13:C8,1.414
C1-H15,1.090
C1-H16,1.090
C1-H17,1.090
C3-H18,1.090
C3-H19,1.089
C3-H20,1.091
C4-H21,1.091
C4-H22,1.089
C4-H23,1.090
C6-H24,1.081
C7-H25,1.081
C10-H26,1.083
C11-H27,1.080
C12-H28,1.082
C14-H29,1.081

angle,value (degrees)
C1-C2-C3,108.4
C1-C2-C4,108.5
C1-C2-C5,112.2
C3-C2-C4,109.2
C3-C2-C5,109.3
C4-C2-C5,109.2
C2-C5-C6,118.9
C2-C5-C14,123.2
C6-C5-C14,117.9
C5-C6-C7,122.0
C6-C7-C8,120.4
C7-C8-N9,118.5
C7-C8-C13,118.4
N9-C8-C13,123.0

### CC(C)(C)c1ccc2nncnc2c1

bond,length (Å)
C1-C2,1.526
C2-C3,1.533
C2-C4,1.533
C2-C5,1.522
C5:C6,1.431
C6:C7,1.365
C7:C8,1.416
C8:N9,1.358
N9:N10,1.302
N10:C11,1.361
C11:N12,1.312
N12:C13,1.354
C13:C14,1.416
C14:C5,1.373
C13:C8,1.409
C1-H15,1.090
C1-H16,1.090
C1-H17,1.090
C3-H18,1.090
C3-H19,1.090
C3-H20,1.089
C4-H21,1.089
C4-H22,1.090
C4-H23,1.090
C6-H24,1.081
C7-H25,1.081
C11-H26,1.081
C14-H27,1.079

angle,value (degrees)
C1-C2-C3,108.5
C1-C2-C4,108.4
C1-C2-C5,112.1
C3-C2-C4,109.5
C3-C2-C5,109.1
C4-C2-C5,109.2
C2-C5-C6,118.5
C2-C5-C14,122.8
C6-C5-C14,118.6
C5-C6-C7,122.1
C6-C7-C8,119.2
C7-C8-N9,119.1
C7-C8-C13,119.5
N9-C8-C13,121.4

### CC(C)(C)c1cccc(C(=O)N(C(N)=O)[C@@H]2C[C@@H]3CSC[C@@H]3N2)c1

bond,length (Å)
C1-C2,1.533
C2-C3,1.527
C2-C4,1.533
C2-C5,1.525
C5:C6,1.401
C6:C7,1.388
C7:C8,1.391
C8:C9,1.392
C9-C10,1.494
C10=O11,1.222
C10-N12,1.393
N12-C13,1.424
C13-N14,1.341
C13=O15,1.221
N12-C16,1.464
C16-C17,1.549
C17-C18,1.537
C18-C19,1.525
C19-S20,1.807
S20-C21,1.820
C21-C22,1.532
C22-N23,1.466
C9:C24,1.397
C24:C5,1.391
N23-C16,1.462
C22-C18,1.551
C1-H25,1.091
C1-H26,1.090
C1-H27,1.089
C3-H28,1.090
C3-H29,1.090
C3-H30,1.090
C4-H31,1.091
C4-H32,1.090
C4-H33,1.089
C6-H34,1.082
C7-H35,1.081
C8-H36,1.082
N14-H37,1.008
N14-H38,1.002
C16-H39,1.086
C17-H40,1.087
C17-H41,1.089
C18-H42,1.090
C19-H43,1.088
C19-H44,1.090
C21-H45,1.089
C21-H46,1.087
C22-H47,1.092
N23-H48,1.017
C24-H49,1.080

angle,value (degrees)
C1-C2-C3,108.4
C1-C2-C4,109.4
C1-C2-C5,109.1
C3-C2-C4,108.3
C3-C2-C5,112.1
C4-C2-C5,109.4
C2-C5-C6,119.8
C2-C5-C24,122.6
C6-C5-C24,117.5
C5-C6-C7,121.5
C6-C7-C8,120.5
C7-C8-C9,118.7
C8-C9-C10,122.5
C8-C9-C24,120.5

### CC(C)(C)c1cccc(C(=O)N(C(N)=O)[C@@H]2C[C@@H]3CSC[C@H]3N2)c1

bond,length (Å)
C1-C2,1.526
C2-C3,1.533
C2-C4,1.533
C2-C5,1.525
C5:C6,1.395
C6:C7,1.393
C7:C8,1.386
C8:C9,1.396
C9-C10,1.495
C10=O11,1.222
C10-N12,1.394
N12-C13,1.427
C13-N14,1.342
C13=O15,1.218
N12-C16,1.467
C16-C17,1.545
C17-C18,1.519
C18-C19,1.510
C19-S20,1.843
S20-C21,1.838
C21-C22,1.513
C22-N23,1.462
C9:C24,1.391
C24:C5,1.397
N23-C16,1.484
C22-C18,1.518
C1-H25,1.090
C1-H26,1.090
C1-H27,1.090
C3-H28,1.090
C3-H29,1.091
C3-H30,1.089
C4-H31,1.091
C4-H32,1.089
C4-H33,1.090
C6-H34,1.080
C7-H35,1.081
C8-H36,1.081
N14-H37,1.002
N14-H38,1.007
C16-H39,1.086
C17-H40,1.089
C17-H41,1.088
C18-H42,1.096
C19-H43,1.089
C19-H44,1.087
C21-H45,1.087
C21-H46,1.088
C22-H47,1.096
N23-H48,1.011
C24-H49,1.081

angle,value (degrees)
C1-C2-C3,108.4
C1-C2-C4,108.4
C1-C2-C5,112.1
C3-C2-C4,109.3
C3-C2-C5,109.3
C4-C2-C5,109.3
C2-C5-C6,123.0
C2-C5-C24,119.4
C6-C5-C24,117.5
C5-C6-C7,121.2
C6-C7-C8,120.7
C7-C8-C9,118.9
C8-C9-C10,122.9
C8-C9-C24,120.1